Calculated conformers of C1CNCC[C@@]23CCC[C@H]2N(CCC[C@@H]2CCOC2)CO[C@@H]3C1 (gas phase, atoms numbered as in the SMILES, hydrogens last, machine-learned potential, ±0.1 kcal/mol)

conformer  shape                                                                                     relative energy (kcal/mol)
1          C10-N11-C12-C13 171°; N11-C12-C13-C14 -53°; C12-C13-C14-C15 -51°; C13-C14-C15-C16 -61°    0.00
2          C10-N11-C12-C13 174°; N11-C12-C13-C14 -57°; C12-C13-C14-C15 -179°; C13-C14-C15-C16 -179°  0.06
3          C10-N11-C12-C13 -55°; N11-C12-C13-C14 -174°; C12-C13-C14-C15 -176°; C13-C14-C15-C16 -65°  1.18
4          C10-N11-C12-C13 86°; N11-C12-C13-C14 177°; C12-C13-C14-C15 -177°; C13-C14-C15-C16 -64°    1.68